Proton affinities, computed (gas phase, 298.15 K, ±0.4 kcal/mol)

Oc1cnc(S)cn1

ion formed: atom; proton affinity (kcal/mol)
Oc1c[nH+]c(S)cn1: N; 209.6
Oc1cnc(S)c[nH+]1: N; 206.8
Oc1cnc([SH2+])cn1: S; 184.3
[OH2+]c1cnc(S)cn1: O; 169.3

[SiH3]c1cc(S)on1

[SiH3]c1cc(S)o[nH+]1: N; 209.7
[SiH3]c1cc([SH2+])on1: S; 174.3

CSC(C)(O)C#N

CSC(C)(O)C#[NH+]: N; 188.9
C[SH+]C(C)(O)C#N: S; 188.0

N=COC(F)(F)F

[NH2+]=COC(F)(F)F: N; 202.3
N=C[OH+]C(F)(F)F: O; 156.3

O=CC=CC=CC(=O)O

O=C(O)C=CC=CC=[OH+]: O; 198.5
O=CC=CC=CC(O)=[OH+]: O; 193.4

Clc1nnc(Br)s1

Clc1n[nH+]c(Br)s1: N; 203.7
Clc1[nH+]nc(Br)s1: N; 203.1